## Effects of one substituent, calculated (gas phase, 298.15 K, machine-learned potential, ±3 kJ/mol)

### Bond dissociation enthalpy

substituent: molecule, product, bond dissociation enthalpy (kJ/mol)
- ethyl: CCc1cccc2ccc(S(C)(=O)=O)cc12, CCc1c[c]cc2ccc(S(C)(=O)=O)cc12 + [H], 472
- methylthio: CSc1cccc2ccc(S(C)(=O)=O)cc12, CSc1c[c]cc2ccc(S(C)(=O)=O)cc12 + [H], 472
- acetamido: CC(=O)Nc1cccc2ccc(S(C)(=O)=O)cc12, CC(=O)Nc1c[c]cc2ccc(S(C)(=O)=O)cc12 + [H], 472
- hydroxymethyl: CS(=O)(=O)c1ccc2cccc(CO)c2c1, CS(=O)(=O)c1ccc2c[c]cc(CO)c2c1 + [H], 473
- chloro: CS(=O)(=O)c1ccc2cccc(Cl)c2c1, CS(=O)(=O)c1ccc2c[c]cc(Cl)c2c1 + [H], 474
- methoxycarbonyl: COC(=O)c1cccc2ccc(S(C)(=O)=O)cc12, COC(=O)c1c[c]cc2ccc(S(C)(=O)=O)cc12 + [H], 474
- methylsulfonyl: CS(=O)(=O)c1ccc2cccc(S(C)(=O)=O)c2c1, CS(=O)(=O)c1ccc2c[c]cc(S(C)(=O)=O)c2c1 + [H], 475
- cyano: CS(=O)(=O)c1ccc2cccc(C#N)c2c1, CS(=O)(=O)c1ccc2c[c]cc(C#N)c2c1 + [H], 476

- 2-thienyl: c1csc(CO[SiH2]C2CC2)c1, [CH2]c1cccs1 + [O][SiH2]C1CC1, 341
- cyano: N#CCO[SiH2]C1CC1, [CH2]C#N + [O][SiH2]C1CC1, 357
- H: CO[SiH2]C1CC1, [CH3] + [O][SiH2]C1CC1, 392
- carbamoyl: NC(=O)CO[SiH2]C1CC1, [CH2]C(N)=O + [O][SiH2]C1CC1, 394
- cyclobutyl: C1CC(CO[SiH2]C2CC2)C1, [CH2]C1CCC1 + [O][SiH2]C1CC1, 401
- hydroxymethyl: OCCO[SiH2]C1CC1, [CH2]CO + [O][SiH2]C1CC1, 410
- trifluoromethoxy: FC(F)(F)OCO[SiH2]C1CC1, [CH2]OC(F)(F)F + [O][SiH2]C1CC1, 423

### Hydrolysis of the C(=O)-O bond with O

substituent: molecule, product, reaction enthalpy (kJ/mol)
- carbamoyl: NC(=O)C(N)C(=O)OCC=O, NC(=O)C(N)C(=O)O + O=CCO, -9
- acetyl: CC(=O)C(N)C(=O)OCC=O, CC(=O)C(N)C(=O)O + O=CCO, -4
- formyl: NC(C=O)C(=O)OCC=O, NC(C=O)C(=O)O + O=CCO, -3
- benzyl: NC(Cc1ccccc1)C(=O)OCC=O, NC(Cc1ccccc1)C(=O)O + O=CCO, 2
- fluoro: NC(F)C(=O)OCC=O, NC(F)C(=O)O + O=CCO, 3
- chloro: NC(Cl)C(=O)OCC=O, NC(Cl)C(=O)O + O=CCO, 4
- methylsulfonyl: CS(=O)(=O)C(N)C(=O)OCC=O, CS(=O)(=O)C(N)C(=O)O + O=CCO, 5
- dimethylamino: CN(C)C(N)C(=O)OCC=O, CN(C)C(N)C(=O)O + O=CCO, 8